Vibrations (computed, gas phase, harmonic)

**C=C[C@H](C[C@H](C=C)C(C)(C)C)c1ccc(Cl)cc1, C17H23Cl**

Harmonic vibrations (cm^-1): 15, 30, 38, 50, 80, 98, 105, 110, 167, 182, 207, 217, 250, 260, 276, 278, 293, 321, 338, 351, 359, 397, 412, 417, 436, 444, 458, 525, 542, 569, 621, 643, 675, 713, 739, 794, 802, 843, 845, 875, 931, 936, 939, 950, 952, 960, 961, 974, 983, 995, 1009, 1027, 1029, 1035, 1039, 1046, 1104, 1114, 1119, 1121, 1172, 1196, 1206, 1224, 1249, 1260, 1270, 1291, 1300, 1316, 1322, 1331, 1346, 1350, 1368, 1387, 1403, 1404, 1431, 1440, 1455, 1462, 1486, 1487, 1491, 1497, 1513, 1515, 1523, 1528, 1620, 1644, 1686, 1687, 3018, 3025, 3027, 3029, 3031, 3039, 3089, 3096, 3099, 3103, 3109, 3113, 3117, 3128, 3138, 3142, 3157, 3177, 3180, 3209, 3210, 3228, 3241
Zero-point energy: 930 kJ/mol
Entropy at 298.15 K (vibrations below 60 cm^-1 counted as 60): 594.3 J/(mol K)
Rotational constants (GHz): 0.496, 0.224, 0.195

**C=C[C@H](C[C@H](C=C)C(C)(C)C)c1ccc(N)cc1, C17H25N**

Harmonic vibrations (cm^-1): 18, 35, 40, 54, 81, 99, 109, 119, 180, 194, 207, 222, 255, 260, 266, 282, 286, 315, 336, 346, 359, 395, 408, 414, 421, 444, 457, 492, 525, 545, 590, 642, 652, 662, 678, 741, 772, 797, 831, 841, 847, 876, 928, 935, 937, 949, 950, 952, 959, 972, 974, 995, 1009, 1027, 1029, 1034, 1039, 1046, 1091, 1107, 1115, 1143, 1173, 1197, 1206, 1226, 1250, 1261, 1271, 1292, 1301, 1305, 1321, 1329, 1348, 1349, 1355, 1373, 1388, 1402, 1404, 1430, 1454, 1462, 1472, 1485, 1487, 1491, 1496, 1513, 1515, 1522, 1556, 1633, 1656, 1673, 1685, 1686, 3019, 3024, 3025, 3026, 3031, 3036, 3086, 3096, 3098, 3102, 3108, 3113, 3115, 3126, 3137, 3140, 3155, 3164, 3164, 3179, 3182, 3227, 3238, 3562, 3663
Zero-point energy: 999 kJ/mol
Entropy at 298.15 K (vibrations below 60 cm^-1 counted as 60): 593.4 J/(mol K)
Rotational constants (GHz): 0.527, 0.278, 0.242

**C=C[C@@H](C[C@H](C=C)C(C)(C)C)c1ccncc1, C16H23N**

Harmonic vibrations (cm^-1): 12, 28, 42, 61, 64, 81, 94, 155, 187, 207, 219, 236, 268, 274, 276, 291, 319, 335, 357, 375, 384, 410, 429, 446, 476, 534, 554, 617, 667, 677, 693, 762, 790, 819, 843, 878, 884, 897, 936, 941, 947, 950, 959, 962, 978, 990, 1003, 1010, 1017, 1024, 1032, 1037, 1071, 1091, 1100, 1106, 1116, 1172, 1214, 1230, 1242, 1252, 1259, 1265, 1273, 1300, 1317, 1322, 1328, 1342, 1359, 1371, 1386, 1403, 1403, 1430, 1445, 1461, 1463, 1487, 1487, 1492, 1494, 1513, 1516, 1525, 1530, 1608, 1645, 1687, 1689, 3021, 3025, 3027, 3032, 3038, 3056, 3090, 3096, 3100, 3104, 3111, 3114, 3120, 3129, 3135, 3140, 3146, 3168, 3169, 3188, 3190, 3230, 3236
Zero-point energy: 924 kJ/mol
Entropy at 298.15 K (vibrations below 60 cm^-1 counted as 60): 574.4 J/(mol K)
Rotational constants (GHz): 0.778, 0.253, 0.231

**C=C[C@@H](C[C@H](C=C)C(C)=O)B(O)O, C9H15BO3**

Harmonic vibrations (cm^-1): 47, 63, 75, 88, 95, 119, 132, 153, 181, 202, 221, 258, 283, 333, 402, 416, 445, 485, 504, 567, 599, 604, 650, 665, 708, 763, 800, 809, 926, 933, 949, 959, 979, 1000, 1020, 1029, 1030, 1034, 1044, 1076, 1130, 1133, 1160, 1185, 1253, 1270, 1294, 1312, 1324, 1336, 1350, 1371, 1398, 1404, 1438, 1457, 1464, 1465, 1479, 1502, 1687, 1689, 1746, 3024, 3028, 3048, 3050, 3076, 3118, 3138, 3139, 3153, 3160, 3167, 3232, 3246, 3656, 3847
Zero-point energy: 614 kJ/mol
Entropy at 298.15 K (vibrations below 60 cm^-1 counted as 60): 507.9 J/(mol K)
Rotational constants (GHz): 0.952, 0.533, 0.495

**C=C[C@H](C[C@H](C=C)B(O)O)C(C)=O, C9H15BO3**

Harmonic vibrations (cm^-1): 26, 43, 50, 71, 82, 103, 124, 160, 183, 228, 268, 272, 306, 343, 377, 418, 432, 472, 493, 523, 563, 618, 638, 651, 672, 709, 748, 842, 873, 921, 933, 942, 977, 980, 1013, 1028, 1035, 1040, 1046, 1056, 1117, 1142, 1159, 1211, 1223, 1252, 1276, 1294, 1324, 1326, 1348, 1372, 1385, 1394, 1431, 1459, 1464, 1467, 1482, 1484, 1676, 1688, 1765, 2988, 3001, 3045, 3064, 3112, 3115, 3131, 3139, 3152, 3153, 3164, 3227, 3234, 3827, 3850
Zero-point energy: 611 kJ/mol
Entropy at 298.15 K (vibrations below 60 cm^-1 counted as 60): 513.4 J/(mol K)
Rotational constants (GHz): 1.106, 0.492, 0.446

**C=C[C@@H](C[C@H](C=C)C(C)=O)OC(F)(F)F, C10H13F3O2**

Harmonic vibrations (cm^-1): 30, 36, 51, 62, 68, 77, 93, 122, 126, 170, 224, 239, 266, 284, 336, 359, 383, 436, 455, 484, 497, 578, 605, 616, 634, 666, 684, 713, 782, 853, 933, 945, 946, 957, 971, 982, 1012, 1020, 1024, 1045, 1088, 1133, 1146, 1172, 1187, 1197, 1244, 1269, 1279, 1314, 1317, 1322, 1328, 1368, 1391, 1399, 1406, 1458, 1467, 1474, 1476, 1485, 1685, 1699, 1769, 3046, 3054, 3063, 3102, 3115, 3121, 3141, 3148, 3150, 3165, 3166, 3238, 3243
Zero-point energy: 572 kJ/mol
Entropy at 298.15 K (vibrations below 60 cm^-1 counted as 60): 545.9 J/(mol K)
Rotational constants (GHz): 0.754, 0.419, 0.363